Bond strengths (computed, isolated molecules, 298.15 K, some bonds left out, ±0.4 kcal/mol)

**N#CCCCCF**

bond: radicals formed; bond dissociation enthalpy (kcal/mol)
C-C: [C]#N + [CH2]CCCF; 121.5
C-F: [CH2]CCCC#N + fluorine atom ([F]); 113.1
C-H: N#CCC[CH]CF + hydrogen atom ([H]); 100.6
C-H: N#CC[CH]CCF + hydrogen atom ([H]); 100.6
C-H: N#CCCC[CH]F + hydrogen atom ([H]); 99.4
C-H: N#C[CH]CCCF + hydrogen atom ([H]); 92.8
C-C: [CH2]CCC#N + [CH2]F; 92.4
C-C: [CH2]CC#N + [CH2]CF; 91.8
C-C: [CH2]C#N + [CH2]CCF; 83.7

**CC(C)C1CCN1**

C-H: [CH2]C(C)C1CCN1 + hydrogen atom ([H]); 101.8
C-H: CC(C)C1[CH]CN1 + hydrogen atom ([H]); 101.7
C-H: C[C](C)C1CCN1 + hydrogen atom ([H]); 97.0
C-H: CC(C)C1C[CH]N1 + hydrogen atom ([H]); 94.9
N-H: CC(C)C1CC[N]1 + hydrogen atom ([H]); 94.4
C-H: CC(C)[C]1CCN1 + hydrogen atom ([H]); 93.6
C-C: methyl radical ([CH3]) + C[CH]C1CCN1; 88.7
C-C: isopropyl radical (C[CH]C) + [CH]1CCN1; 86.5

**C=COCC(=C)C**

C-H: [CH]=COCC(=C)C + hydrogen atom ([H]); 113.8
C-H: [CH]=C(C)COC=C + hydrogen atom ([H]); 112.3
C-H: C=[C]OCC(=C)C + hydrogen atom ([H]); 109.7
C-C: C=[C]COC=C + methyl radical ([CH3]); 101.2
C-O: vinyl radical ([CH]=C) + C=C(C)C[O]; 100.9
C-C: [CH2]OC=C + C=[C]C; 96.9
C-H: [CH2]C(=C)COC=C + hydrogen atom ([H]); 89.3
C-H: C=CO[CH]C(=C)C + hydrogen atom ([H]); 84.8
C-O: C=C[O] + [CH2]C(=C)C; 52.3

**CC(=O)NC(CS)N=O**

C-H: [CH2]C(=O)NC(CS)N=O + hydrogen atom ([H]); 98.5
C-N: acetyl radical (C[C]=O) + [NH]C(CS)N=O; 96.2
C-H: CC(=O)NC([CH]S)N=O + hydrogen atom ([H]); 92.8
C-C: methyl radical ([CH3]) + O=[C]NC(CS)N=O; 89.9
S-H: CC(=O)NC(C[S])N=O + hydrogen atom ([H]); 87.2
C-H: CC(=O)N[C](CS)N=O + hydrogen atom ([H]); 69.5
C-N: CC([NH])=O + O=N[CH]CS; 67.8
C-C: CC(=O)N[CH]N=O + [CH2]S; 53.8
C-N: CC(=O)N[CH]CS + [N]=O; 33.7

**CCN(C=O)CC=O**

C-H: [CH2]CN(C=O)CC=O + hydrogen atom ([H]); 101.6
C-H: CCN([C]=O)CC=O + hydrogen atom ([H]); 95.1
C-H: C[CH]N(C=O)CC=O + hydrogen atom ([H]); 94.0
C-N: ethyl radical ([CH2]C) + O=CC[N]C=O; 93.8
C-N: CC[N]CC=O + formyl radical ([CH]=O); 93.4
C-H: CCN(C=O)C[C]=O + hydrogen atom ([H]); 89.4
C-N: CC[N]C=O + [CH2]C=O; 85.5
C-C: methyl radical ([CH3]) + [CH2]N(C=O)CC=O; 84.2
C-H: CCN([CH]C=O)C=O + hydrogen atom ([H]); 81.0
C-C: [CH2]N(C=O)CC + formyl radical ([CH]=O); 75.2